Computed vibrations of CN(C)C[C@H](N)C#N, C5H11N3 (isolated molecules, harmonic)

Frequencies (harmonic, cm-1): 45, 102, 149, 193, 246, 257, 274, 339, 363, 397, 431, 450, 574, 692, 773, 884, 906, 953, 1043, 1066, 1073, 1125, 1142, 1174, 1210, 1237, 1312, 1339, 1361, 1393, 1408, 1448, 1470, 1495, 1498, 1507, 1514, 1520, 1644, 2276, 2952, 2956, 2996, 3068, 3082, 3093, 3100, 3130, 3151, 3497, 3594
Zero-point energy: 104.2 kcal/mol
Entropy at 298.15 K (vibrations below 60 cm^-1 counted as 60): 390.8 J/(mol K)
Rotational constants (GHz): 3.020, 1.516, 1.160